## Reaction thermochemistry (computed, isolated molecules, 298.15 K, ±3 kJ/mol)

reaction: reaction enthalpy (kJ/mol)
- C=C1CCCCC1 + O ⇌ OCC1CCCCC1: -28
- OCC1CCCCC1Cl + Cl ⇌ OCC1CCCCC1 + ClCl: 137
- OCC1(Cl)CCCCC1 + Cl ⇌ OCC1CCCCC1 + ClCl: 148
- CC1CCCCC1 + CO ⇌ OCC1CCCCC1 + C: -22
- CC(=O)OOC(=O)Cc1ccc(N)cc1[N+](=O)[O-] + O ⇌ CC(=O)OOC(=O)Cc1ccc(N)cc1 + O[N+](=O)[O-]: 123
- CC(=O)OOC=O + CCc1ccc(N)cc1 ⇌ CC(=O)OOC(=O)Cc1ccc(N)cc1 + C: -42
- Nc1ccc(CC(=O)OOC(=O)CCl)cc1 + Cl ⇌ CC(=O)OOC(=O)Cc1ccc(N)cc1 + ClCl: 89
- CC(=O)OOC(=O)Cc1ccc(N)c(Cl)c1 + Cl ⇌ CC(=O)OOC(=O)Cc1ccc(N)cc1 + ClCl: 127
- Nc1nc(=O)[nH]c([N+](=O)[O-])c1-c1ccco1 + O ⇌ Nc1nc(=O)[nH]cc1-c1ccco1 + O[N+](=O)[O-]: 86
- Nc1nc(=O)[nH]cc1-c1cc(Cl)co1 + Cl ⇌ Nc1nc(=O)[nH]cc1-c1ccco1 + ClCl: 107
- Nc1nc(=O)[nH]cc1-c1cc([N+](=O)[O-])co1 + O ⇌ Nc1nc(=O)[nH]cc1-c1ccco1 + O[N+](=O)[O-]: 109
- Nc1nc(=O)[nH]cc1-c1ccc(Cl)o1 + Cl ⇌ Nc1nc(=O)[nH]cc1-c1ccco1 + ClCl: 110
- COC=O + Cc1cnc(N)nc1 ⇌ COC(=O)c1cnc(N)nc1 + C: -45
- Nc1ncc(C(=O)OCCl)cn1 + Cl ⇌ COC(=O)c1cnc(N)nc1 + ClCl: 112
- CO + Nc1ncc(C(=O)O)cn1 ⇌ COC(=O)c1cnc(N)nc1 + O: -21
- COC(=O)c1cnc(N)nc1[N+](=O)[O-] + O ⇌ COC(=O)c1cnc(N)nc1 + O[N+](=O)[O-]: 97
- CN=CC=CS(C)(=O)=O + O ⇌ CS(=O)(=O)C=CC=O + CN: 34
- CS(=O)(=O)CC(O)C=O ⇌ CS(=O)(=O)C=CC=O + O: 61
- CS(=O)(=O)C=CC(O)C#N ⇌ CS(=O)(=O)C=CC=O + C#N: 48
- CS(=O)(=O)CC(Cl)C=O ⇌ CS(=O)(=O)C=CC=O + Cl: 62
- COC(=O)CCc1ccc(Cl)c(C2CC2)c1 + Cl ⇌ COC(=O)CCc1cccc(C2CC2)c1 + ClCl: 124
- COC(=O)C(Cl)Cc1cccc(C2CC2)c1 + Cl ⇌ COC(=O)CCc1cccc(C2CC2)c1 + ClCl: 113
- COC(=O)CCc1cccc(C2CC2)c1[N+](=O)[O-] + O ⇌ COC(=O)CCc1cccc(C2CC2)c1 + O[N+](=O)[O-]: 118
- CO + O=C(O)CCc1cccc(C2CC2)c1 ⇌ COC(=O)CCc1cccc(C2CC2)c1 + O: -22
- ClC12CCCCC1S2 + Cl ⇌ C1CCC2SC2C1 + ClCl: 124
- ClC1CCCC2SC12 + Cl ⇌ C1CCC2SC2C1 + ClCl: 131
- O=S1C2CCCCC21 + O ⇌ C1CCC2SC2C1 + OO: 212
- NCc1ccc(N)cc1 + N#N ⇌ [N-]=[N+]=NCc1ccc(N)cc1 + [H][H]: 316
- [N-]=[N+]=NCc1ccc(N)cc1Cl + Cl ⇌ [N-]=[N+]=NCc1ccc(N)cc1 + ClCl: 123
- CN=[N+]=[N-] + Cc1ccc(N)cc1 ⇌ [N-]=[N+]=NCc1ccc(N)cc1 + C: -20
- [N-]=[N+]=NCc1ccc(N)c([N+](=O)[O-])c1 + O ⇌ [N-]=[N+]=NCc1ccc(N)cc1 + O[N+](=O)[O-]: 133